## Enthalpies of isomers, calculated (gas phase, 298.15 K)

### C13H18O4 (±0.03 eV)

isomer	enthalpy above the lowest of these (eV)
COC(=O)CC(Cc1ccccc1)(OC)OC	0.000
Cc1cc(O)cc(CCO)c1COC1COC1	1.237

### C9H15OP (±0.009 eV)

isomer	enthalpy above the lowest of these (eV)
CP(C)[C@H]1C=C[C@@H](CO)C=C1	0.000
CP(C)[C@H]1C=C[C@H](CO)C=C1	0.006